Vibrations, computed (isolated molecules, harmonic)

**NC[C@@H](C=O)C[C@@H]1CO1, C6H11NO2**

Frequencies (harmonic, cm-1): 59, 81, 117, 159, 184, 206, 276, 296, 330, 409, 444, 556, 681, 776, 795, 863, 881, 914, 924, 960, 1016, 1047, 1082, 1101, 1127, 1161, 1169, 1178, 1193, 1252, 1293, 1304, 1326, 1351, 1371, 1419, 1443, 1460, 1483, 1511, 1535, 1672, 1776, 2893, 3017, 3029, 3035, 3096, 3098, 3114, 3127, 3211, 3502, 3588
Zero-point energy: 448.0 kJ/mol
Entropy at 298.15 K (vibrations below 60 cm^-1 counted as 60): 405.3 J/(mol K)
Rotational constants (GHz): 2.201, 1.223, 0.950

**NC[C@@H](C=O)C[C@H]1CO1, C6H11NO2**

Frequencies (harmonic, cm-1): 68, 97, 104, 145, 151, 221, 271, 300, 334, 404, 482, 580, 640, 780, 811, 866, 876, 900, 935, 957, 986, 1051, 1093, 1099, 1121, 1158, 1163, 1173, 1209, 1265, 1277, 1290, 1326, 1356, 1390, 1416, 1430, 1462, 1480, 1514, 1535, 1669, 1782, 2918, 2994, 3020, 3058, 3066, 3102, 3115, 3125, 3211, 3504, 3591
Zero-point energy: 447.8 kJ/mol
Entropy at 298.15 K (vibrations below 60 cm^-1 counted as 60): 405.2 J/(mol K)
Rotational constants (GHz): 2.566, 1.109, 0.889

**COC(=O)C(=O)[C@@]1(C#N)S[C@@]1(O)P(C)C, C8H10NO4PS**

Frequencies (harmonic, cm-1): 22, 66, 72, 76, 94, 113, 117, 140, 156, 176, 187, 191, 208, 223, 234, 264, 282, 296, 325, 350, 361, 380, 440, 473, 498, 543, 576, 643, 694, 731, 737, 770, 822, 841, 864, 889, 920, 956, 979, 1035, 1131, 1170, 1185, 1223, 1243, 1316, 1331, 1356, 1360, 1462, 1471, 1474, 1481, 1486, 1498, 1504, 1779, 1802, 2280, 3038, 3042, 3071, 3129, 3131, 3137, 3149, 3156, 3195, 3750
Zero-point energy: 461.1 kJ/mol
Entropy at 298.15 K (vibrations below 60 cm^-1 counted as 60): 565.8 J/(mol K)
Rotational constants (GHz): 0.632, 0.431, 0.353

**[SiH3][C@@H]1CC[C@H](c2ccco2)C1, C9H14OSi**

Frequencies (harmonic, cm-1): 20, 48, 75, 124, 142, 172, 205, 289, 360, 371, 456, 561, 610, 630, 644, 699, 727, 744, 814, 820, 828, 874, 889, 900, 929, 945, 949, 962, 965, 972, 974, 1020, 1029, 1073, 1078, 1103, 1175, 1179, 1190, 1230, 1246, 1260, 1277, 1285, 1316, 1327, 1334, 1350, 1373, 1423, 1491, 1496, 1514, 1555, 1644, 2238, 2242, 2243, 3007, 3033, 3037, 3056, 3067, 3097, 3101, 3119, 3254, 3266, 3293
Zero-point energy: 542.6 kJ/mol
Entropy at 298.15 K (vibrations below 60 cm^-1 counted as 60): 439.4 J/(mol K)
Rotational constants (GHz): 2.536, 0.451, 0.435